Conformers (calculated, gas phase, atoms numbered as in the SMILES, hydrogens last, machine-learned potential, ±0.1 kcal/mol):

C=C(C)[C@@H]1C(=O)N[C@@H]1N(C)C:

conformer: shape | relative energy (kcal/mol)
- 1: C1-C2-C4-C5 -14°; N7-C8-N9-C10 -41° | 0.00
- 2: C1-C2-C4-C5 -142°; N7-C8-N9-C10 -179° | 0.07
- 3: C1-C2-C4-C5 -5°; N7-C8-N9-C10 -61° | 1.97
- 4: C1-C2-C4-C5 34°; N7-C8-N9-C10 -177° | 2.43

C=C(C)[C@@H]1C(=O)N[C@H]1N(C)C:

- 1: C1-C2-C4-C5 -142°; N7-C8-N9-C10 -176° | 0.00
- 2: C1-C2-C4-C5 -7°; N7-C8-N9-C10 59° | 0.04
- 3: C1-C2-C4-C5 -9°; N7-C8-N9-C10 -81° | 0.08
- 4: C1-C2-C4-C5 114°; N7-C8-N9-C10 -65° | 0.61
- 5: C1-C2-C4-C5 -139°; N7-C8-N9-C10 173° | 0.64

C=C(C)[C@@H]1C(=O)N[C@@H]1S(C)(=O)=O:

- 1: C1-C2-C4-C5 -5°; N7-C8-S9-C10 -56° | 0.00
- 2: C1-C2-C4-C5 -169°; N7-C8-S9-C10 -179° | 2.03
- 3: C1-C2-C4-C5 157°; N7-C8-S9-C10 -61° | 2.17
- 4: C1-C2-C4-C5 5°; N7-C8-S9-C10 76° | 2.94

C=C(C)[C@@H]1C(=O)N[C@H]1S(C)(=O)=O:

- 1: C1-C2-C4-C5 -8°; N7-C8-S9-C10 53° | 0.00
- 2: C1-C2-C4-C5 -138°; N7-C8-S9-C10 178° | 0.60
- 3: C1-C2-C4-C5 122°; N7-C8-S9-C10 57° | 0.74
- 4: C1-C2-C4-C5 -8°; N7-C8-S9-C10 -65° | 0.91

C=C(C)[C@@H]1C(=O)N[C@@H]1SC:

- 1: C1-C2-C4-C5 -9°; N7-C8-S9-C10 -43° | 0.00
- 2: C1-C2-C4-C5 2°; N7-C8-S9-C10 82° | 0.70
- 3: C1-C2-C4-C5 -155°; N7-C8-S9-C10 172° | 0.77
- 4: C1-C2-C4-C5 -156°; N7-C8-S9-C10 75° | 1.26
- 5: C1-C2-C4-C5 155°; N7-C8-S9-C10 -50° | 1.55

C=C(C)[C@@H]1C(=O)N[C@H]1SC:

- 1: C1-C2-C4-C5 -8°; N7-C8-S9-C10 56° | 0.00
- 2: C1-C2-C4-C5 -10°; N7-C8-S9-C10 -77° | 0.99
- 3: C1-C2-C4-C5 -139°; N7-C8-S9-C10 -178° | 1.03